**Computed vibrations (gas phase, harmonic)**

CO[C@](O)(CC(C)(C)C)c1ccc([N+](=O)[O-])cc1, C13H19NO4:

Harmonic vibrations (cm^-1): 28, 41, 44, 78, 95, 115, 139, 151, 171, 212, 243, 249, 272, 279, 285, 304, 309, 318, 344, 349, 376, 395, 418, 420, 474, 476, 502, 516, 539, 629, 638, 666, 718, 749, 770, 782, 859, 867, 875, 893, 934, 952, 955, 962, 978, 992, 1005, 1017, 1036, 1060, 1074, 1106, 1123, 1133, 1172, 1185, 1191, 1196, 1210, 1235, 1246, 1293, 1312, 1325, 1347, 1370, 1386, 1402, 1404, 1416, 1434, 1438, 1472, 1479, 1487, 1489, 1492, 1501, 1512, 1515, 1524, 1524, 1534, 1585, 1650, 1655, 3012, 3023, 3026, 3032, 3032, 3076, 3093, 3098, 3101, 3106, 3107, 3128, 3131, 3152, 3196, 3222, 3235, 3236, 3822
Zero-point energy: 194.0 kcal/mol
Entropy at 298.15 K (vibrations below 60 cm^-1 counted as 60): 570.1 J/(mol K)
Rotational constants (GHz): 0.657, 0.257, 0.222

NC[C@H](O)/C=C\c1ccc(N)cc1, C10H14N2O:

Harmonic vibrations (cm^-1): 37, 70, 79, 112, 162, 171, 249, 253, 280, 284, 331, 389, 397, 421, 472, 494, 527, 577, 586, 626, 644, 674, 727, 759, 791, 833, 839, 847, 866, 931, 960, 991, 999, 1002, 1034, 1043, 1091, 1096, 1129, 1148, 1173, 1205, 1224, 1265, 1302, 1308, 1318, 1335, 1364, 1378, 1390, 1425, 1459, 1480, 1503, 1560, 1624, 1655, 1659, 1672, 1695, 2989, 3016, 3087, 3137, 3158, 3166, 3170, 3182, 3193, 3516, 3565, 3605, 3667, 3714
Zero-point energy: 144.5 kcal/mol
Entropy at 298.15 K (vibrations below 60 cm^-1 counted as 60): 465.8 J/(mol K)
Rotational constants (GHz): 1.680, 0.369, 0.333

C1C[C@H](CN[C@H]2CCNCN2)[C@H]2CCS[C@H]3CCCC[C@@H]3[C@@H]2C1, C19H35N3S:

Harmonic vibrations (cm^-1): 13, 22, 30, 52, 84, 103, 111, 131, 145, 150, 172, 217, 234, 240, 258, 274, 302, 314, 332, 342, 354, 357, 383, 395, 407, 429, 443, 454, 476, 500, 504, 509, 515, 549, 603, 657, 671, 712, 745, 759, 760, 805, 813, 819, 834, 835, 856, 866, 875, 886, 893, 903, 922, 926, 948, 958, 966, 980, 985, 997, 1004, 1008, 1047, 1050, 1056, 1070, 1074, 1084, 1098, 1107, 1112, 1117, 1126, 1134, 1142, 1155, 1157, 1166, 1174, 1182, 1205, 1215, 1224, 1235, 1238, 1243, 1260, 1269, 1270, 1282, 1286, 1292, 1301, 1307, 1322, 1328, 1330, 1335, 1339, 1341, 1344, 1362, 1363, 1368, 1373, 1375, 1379, 1381, 1383, 1386, 1387, 1393, 1396, 1408, 1414, 1418, 1420, 1454, 1472, 1475, 1485, 1487, 1490, 1490, 1492, 1495, 1496, 1502, 1504, 1504, 1505, 1507, 1513, 2927, 2955, 2959, 2978, 3006, 3007, 3011, 3013, 3014, 3017, 3018, 3018, 3021, 3023, 3024, 3028, 3033, 3056, 3057, 3066, 3067, 3070, 3072, 3074, 3078, 3081, 3085, 3088, 3089, 3094, 3102, 3111, 3506, 3510, 3538
Zero-point energy: 335.5 kcal/mol
Entropy at 298.15 K (vibrations below 60 cm^-1 counted as 60): 629.9 J/(mol K)
Rotational constants (GHz): 0.536, 0.109, 0.102